**Vibrations of N=C(CC1CCC1)c1cccs1, C10H13NS, calculated (isolated molecules, harmonic)**

Vibrational wavenumbers, cm⁻¹: 36, 52, 59, 116, 150, 179, 207, 292, 349, 414, 458, 476, 565, 585, 613, 690, 696, 723, 765, 772, 797, 848, 874, 882, 904, 916, 919, 937, 970, 984, 986, 1067, 1073, 1099, 1124, 1135, 1178, 1200, 1215, 1257, 1261, 1263, 1269, 1274, 1295, 1322, 1386, 1390, 1406, 1475, 1482, 1489, 1493, 1518, 1566, 1657, 3031, 3049, 3051, 3062, 3070, 3082, 3114, 3120, 3134, 3213, 3227, 3250, 3462
Zero-point energy: 131.5 kcal/mol
Entropy at 298.15 K (vibrations below 60 cm^-1 counted as 60): 445.8 J/(mol K)
Rotational constants (GHz): 1.734, 0.447, 0.401